# Electron affinities of radicals, computed (isolated molecules, 298.15 K, from a machine-learned potential, ±0.02 eV)

| radical | anion | electron affinity (eV) |
| --- | --- | --- |
| CN(C)C1CCC[N]C1 | CN(C)C1CCC[N-]C1 | 0.824 |
| CN(C)C1CCC2SCCCCC21S([NH])(=O)=O | CN(C)C1CCC2SCCCCC21S([NH-])(=O)=O | 3.386 |